Conformers of C=C(CC)CO/C=C\Cl, calculated (gas phase, atoms numbered as in the SMILES, hydrogens last, ±0.4 kJ/mol)

conformer: shape | energy above the lowest (kJ/mol)
- 1: C1-C2-C3-C4 -1°; C1-C2-C5-O6 127°; C2-C5-O6-C7 -67°; C5-O6-C7-C8 165° | 0.00
- 2: C1-C2-C3-C4 1°; C1-C2-C5-O6 -125°; C2-C5-O6-C7 68°; C5-O6-C7-C8 -161° | 0.07
- 3: C1-C2-C3-C4 -124°; C1-C2-C5-O6 -133°; C2-C5-O6-C7 67°; C5-O6-C7-C8 -174° | 0.31
- 4: C1-C2-C3-C4 1°; C1-C2-C5-O6 125°; C2-C5-O6-C7 -178°; C5-O6-C7-C8 -171° | 4.39
- 5: C1-C2-C3-C4 0°; C1-C2-C5-O6 123°; C2-C5-O6-C7 171°; C5-O6-C7-C8 173° | 4.42